# Conformers of C#CC[C@@H]1CC[C@H]1C(C)(C)C, calculated (gas phase, atoms numbered as in the SMILES, hydrogens last, ±0.4 kJ/mol)

conformer	shape	ΔE (kJ/mol)
1	C2-C3-C4-C5 57°; C6-C7-C8-C9 179°	0.0
2	C2-C3-C4-C5 -65°; C6-C7-C8-C9 177°	1.1
3	C2-C3-C4-C5 -169°; C6-C7-C8-C9 -54°	4.1
4	C2-C3-C4-C5 -72°; C6-C7-C8-C9 -70°	5.0
5	C2-C3-C4-C5 50°; C6-C7-C8-C9 172°	5.2